# Computed heats of reaction (isolated molecules, 298.15 K, from a machine-learned potential, ±0.5 kcal/mol)

reaction,reaction enthalpy (kcal/mol)
N#CC(Cl)C[SiH3] -> N#CC=C[SiH3] + Cl,9.0
N#CC(Cl)C[SiH3] + C -> CC(Cl)C#N + C[SiH3],-0.7
N#CC(F)CC(=O)O + O -> NC(=O)C(F)CC(=O)O,-24.8
N#CC(F)CC(=O)O + C -> CC(=O)O + CC(F)C#N,-0.3
N#CC(F)CCl + O -> N#CC(F)CO + Cl,2.6
N#CC(F)CCl + C -> CC(F)C#N + CCl,-0.1
N#CC(N)CC(=O)O -> CC(N)C#N + O=C=O,-7.6
N#CC(N)CC(=O)O + CO -> COC(=O)CC(N)C#N + O,-5.3
N#CC(N)CCCl + C -> C#N + CC(N)CCCl,7.3
N#CC(N)CCCl + ClCl -> N#CC(N)(Cl)CCCl + Cl,-27.8
N#CC(N)CCN + C -> CC(N)C#N + CCN,4.1
N#CC(N)CCN + ClCl -> N#CC(N)(Cl)CCN + Cl,-28.9
N#CC(O)CC1CC1 + C -> CC#N + OCCC1CC1,1.6
N#CC(O)CC1CC1 + [H][H] -> CC(C)CC(O)C#N,-36.7
N#CC(O)CC1CO1 -> N#CC(=O)CC1CO1 + [H][H],21.9
N#CC(O)CC1CO1 + C -> CC#N + OCCC1CO1,1.1
N#CC(O)C[N+](=O)[O-] -> N#CC(=O)C[N+](=O)[O-] + [H][H],25.7
N#CC(O)C[N+](=O)[O-] + C -> C#N + CC(O)C[N+](=O)[O-],0.2
N#CCC(O)C#N + C -> CC#N + N#CCCO,-3.0
N#CCC(O)C#N + ClCl -> N#CCC(O)(Cl)C#N + Cl,-26.6
N#CCCC(F)(F)F + O -> NC(=O)CCC(F)(F)F,-19.3
N#CCCC(F)(F)F + C -> C#N + CCCC(F)(F)F,7.3
N#CCCC1CO1 + O -> NC(=O)CCC1CO1,-17.9
N#CCCC1CO1 + C -> CC#N + CCC1CO1,1.9